## Enthalpies of isomers (calculated, gas phase, 298.15 K)

### C9H12ClNO2 (±2 kJ/mol)

| isomer | relative enthalpy (kJ/mol) |
| --- | --- |
| CC(=O)O[C@@H]1CC[C@H](C#N)[C@@H](Cl)C1 | 0 |
| CO[C@@](N)(O)Cc1ccc(Cl)cc1 | 50 |

### C9H15NOS (±0.9 kJ/mol)

| isomer | relative enthalpy (kJ/mol) |
| --- | --- |
| C1C[C@@H]2C[C@@H]3CSO[C@H]3C[C@@H]2N1 | 0 |
| C1C[C@@H]2C[C@@H]3CSO[C@@H]3C[C@H]2N1 | 0 |
| C1C[C@@H]2C[C@@H]3CSO[C@@H]3C[C@@H]2N1 | 2 |
| C1C[C@@H]2C[C@H]3CSO[C@@H]3C[C@@H]2N1 | 6 |

### C8H16O2Si (±0.9 kJ/mol)

| isomer | relative enthalpy (kJ/mol) |
| --- | --- |
| CC(=O)O/C=C(\C)[Si](C)(C)C | 0 |
| CC(=O)O/C=C(/C)[Si](C)(C)C | 4 |